# Reaction enthalpies from bond strengths (calculated, gas phase, 298.15 K, bond dissociation enthalpies in kcal/mol, machine-learned potential, ±0.5 kcal/mol)

C=C(C=CC=O)C1CO1 + Cl (hydrogen chloride) -> C=C(Cl)C1CO1 + C=CC=O (acrolein); broken C-C in C=C(C=CC=O)C1CO1 116.2, Cl-H in Cl (hydrogen chloride) 103.0; formed C-Cl in C=C(Cl)C1CO1 94.1, C-H in C=CC=O (acrolein) 111.9; ΔH 219.2 - 206.0 = 13.2 kcal/mol